## Computed geometry (gas phase, Å, at the energy minimum)

24
C10H10N2O2
N -2.175 -3.807 0.206
C -2.322 -0.070 0.653
O -3.009 -4.706 0.222
C 2.546 1.426 -0.595
N 3.867 1.595 -0.993
C 1.990 2.241 0.395
O -0.973 -3.971 0.039
C 1.723 0.494 -1.232
C -2.687 -2.467 0.397
H 2.127 -0.119 -2.027
H -2.021 1.973 0.880
H -0.800 -1.609 0.305
H -3.758 -2.447 0.505
C -1.858 -1.419 0.425
H -3.356 0.044 0.952
H 4.287 0.789 -1.423
C -1.559 1.041 0.574
H 0.247 2.749 1.515
C -0.165 1.148 0.145
H -0.227 -0.343 -1.406
H 2.607 2.985 0.883
H 4.468 2.006 -0.299
C 0.393 0.360 -0.868
C 0.658 2.108 0.746
SMILES: Nc1ccc(/C=C\C=C\[N+](=O)[O-])cc1

29
C14H13NO
H -6.254 0.461 0.618
C -0.257 -0.810 1.325
N -5.596 0.449 -0.143
C -4.280 0.184 0.236
H 0.857 0.061 -0.246
C 3.389 -0.707 0.626
H -1.109 0.596 -0.887
H 4.250 -1.115 1.139
C -1.909 0.271 -0.237
C 3.741 0.016 -0.568
C 4.967 0.227 -1.133
C -1.613 -0.453 0.926
C -2.689 -0.847 1.728
H -5.705 1.253 -0.738
O 2.780 0.623 -1.326
C 3.413 1.219 -2.372
H 5.903 -0.138 -0.749
H 2.781 1.745 -3.063
H -4.811 -0.862 2.034
C 2.171 -0.932 1.169
C -4.000 -0.538 1.395
C 4.750 1.010 -2.307
C -3.213 0.583 -0.577
C 0.884 -0.507 0.672
H 2.151 -1.508 2.087
H 5.485 1.368 -3.004
H -0.178 -1.380 2.246
H -3.415 1.138 -1.484
H -2.492 -1.406 2.634
SMILES: Nc1ccc(/C=C/C=C\c2ccco2)cc1